# Calculated effects of one substituent (isolated molecules, 298.15 K, machine-learned potential, ±2 kJ/mol)

## Bond dissociation enthalpy

substituent: molecule | product | bond dissociation enthalpy (kJ/mol)
- methylthio: CSc1ccccc1 | CSc1c[c]ccc1 + [H] | 466
- dimethylamino: CN(C)c1ccccc1 | CN(C)c1c[c]ccc1 + [H] | 469
- tert-butyl: CC(C)(C)c1ccccc1 | CC(C)(C)c1c[c]ccc1 + [H] | 470
- isopropyl: CC(C)c1ccccc1 | CC(C)c1c[c]ccc1 + [H] | 470
- methoxy: COc1ccccc1 | COc1c[c]ccc1 + [H] | 470
- amino: Nc1ccccc1 | Nc1c[c]ccc1 + [H] | 470
- cyclopropyl: c1ccc(C2CC2)cc1 | [c]1cccc(C2CC2)c1 + [H] | 470
- benzyl: c1ccc(Cc2ccccc2)cc1 | [c]1cccc(Cc2ccccc2)c1 + [H] | 470
- methyl: Cc1ccccc1 | Cc1c[c]ccc1 + [H] | 470
- ethyl: CCc1ccccc1 | CCc1c[c]ccc1 + [H] | 470
- aminomethyl: NCc1ccccc1 | NCc1c[c]ccc1 + [H] | 470
- hydroxymethyl: OCc1ccccc1 | OCc1c[c]ccc1 + [H] | 471
- vinyl: C=Cc1ccccc1 | C=Cc1c[c]ccc1 + [H] | 471
- acetamido: CC(=O)Nc1ccccc1 | CC(=O)Nc1c[c]ccc1 + [H] | 471
- mercapto: Sc1ccccc1 | Sc1c[c]ccc1 + [H] | 471
- H: c1ccccc1 | [c]1ccccc1 + [H] | 471
- phenyl: c1ccc(-c2ccccc2)cc1 | [c]1cccc(-c2ccccc2)c1 + [H] | 471
- hydroxy: Oc1ccccc1 | Oc1c[c]ccc1 + [H] | 471
- acetyl: CC(=O)c1ccccc1 | CC(=O)c1c[c]ccc1 + [H] | 472
- bromo: Brc1ccccc1 | Brc1c[c]ccc1 + [H] | 472
- carbamoyl: NC(=O)c1ccccc1 | NC(=O)c1c[c]ccc1 + [H] | 472
- chloro: Clc1ccccc1 | Clc1c[c]ccc1 + [H] | 472
- ethynyl: C#Cc1ccccc1 | C#Cc1c[c]ccc1 + [H] | 472
- formyl: O=Cc1ccccc1 | O=Cc1c[c]ccc1 + [H] | 472
- acetoxy: CC(=O)Oc1ccccc1 | CC(=O)Oc1c[c]ccc1 + [H] | 472
- methoxycarbonyl: COC(=O)c1ccccc1 | COC(=O)c1c[c]ccc1 + [H] | 473
- fluoro: Fc1ccccc1 | Fc1c[c]ccc1 + [H] | 473
- carboxy: O=C(O)c1ccccc1 | O=C(O)c1c[c]ccc1 + [H] | 473
- methylsulfonyl: CS(=O)(=O)c1ccccc1 | CS(=O)(=O)c1c[c]ccc1 + [H] | 474
- trifluoromethyl: FC(F)(F)c1ccccc1 | FC(F)(F)c1c[c]ccc1 + [H] | 474
- cyano: N#Cc1ccccc1 | N#Cc1c[c]ccc1 + [H] | 474
- nitro: O=[N+]([O-])c1ccccc1 | O=[N+]([O-])c1c[c]ccc1 + [H] | 475

## Proton affinity

substituent: molecule | product | proton affinity (kJ/mol)
- nitro: NC(C[N+](=O)[O-])c1ccccc1 | [NH3+]C(C[N+](=O)[O-])c1ccccc1 | 908
- bromo: NC(CBr)c1ccccc1 | [NH3+]C(CBr)c1ccccc1 | 917
- H: CC(N)c1ccccc1 | CC([NH3+])c1ccccc1 | 929
- formyl: NC(CC=O)c1ccccc1 | [NH3+]C(CC=O)c1ccccc1 | 941
- 4-methoxyphenyl: COc1ccc(CC(N)c2ccccc2)cc1 | COc1ccc(CC([NH3+])c2ccccc2)cc1 | 955
- 4-aminophenyl: Nc1ccc(CC(N)c2ccccc2)cc1 | Nc1ccc(CC([NH3+])c2ccccc2)cc1 | 962
- acetamido: CC(=O)NCC(N)c1ccccc1 | CC(=O)NCC([NH3+])c1ccccc1 | 983